**Bond dissociation enthalpy by substituent, computed (isolated molecules, 298.15 K, ±0.5 kcal/mol)**

substituent: molecule, product, bond dissociation enthalpy (kcal/mol)
ethynyl: C#CC(N)CF, C#C[CH]CF + [NH2], 75.6
H: NCCF, [NH2] + [CH2]CF, 87.0
allyl: C=CCC(N)CF, C=CC[CH]CF + [NH2], 87.9
aminomethyl: NCC(N)CF, NC[CH]CF + [NH2], 88.2
2-oxopropyl: CC(=O)CC(N)CF, CC(=O)C[CH]CF + [NH2], 88.5
cyanomethyl: N#CCC(N)CF, N#CC[CH]CF + [NH2], 88.9

carbamoyl: CC(C)(C)c1cccc2ccc(C(N)=O)cc12, CC(C)(C)c1cccc2c[c]c(C(N)=O)cc12 + [H], 110.9
dimethylamino: CN(C)c1ccc2cccc(C(C)(C)C)c2c1, CN(C)c1[c]cc2cccc(C(C)(C)C)c2c1 + [H], 111.3
tert-butyl: CC(C)(C)c1ccc2cccc(C(C)(C)C)c2c1, CC(C)(C)c1[c]cc2cccc(C(C)(C)C)c2c1 + [H], 111.5
acetyl: CC(=O)c1ccc2cccc(C(C)(C)C)c2c1, CC(=O)c1[c]cc2cccc(C(C)(C)C)c2c1 + [H], 112.3
vinyl: C=Cc1ccc2cccc(C(C)(C)C)c2c1, C=Cc1[c]cc2cccc(C(C)(C)C)c2c1 + [H], 112.4
acetamido: CC(=O)Nc1ccc2cccc(C(C)(C)C)c2c1, CC(=O)Nc1[c]cc2cccc(C(C)(C)C)c2c1 + [H], 112.9
H: 1-tert-butylnaphthalene (CC(C)(C)c1cccc2ccccc12), CC(C)(C)c1cccc2c[c]ccc12 + [H], 112.9
hydroxymethyl: CC(C)(C)c1cccc2ccc(CO)cc12, CC(C)(C)c1cccc2c[c]c(CO)cc12 + [H], 113.0
amino: CC(C)(C)c1cccc2ccc(N)cc12, CC(C)(C)c1cccc2c[c]c(N)cc12 + [H], 113.2
methylthio: CSc1ccc2cccc(C(C)(C)C)c2c1, CSc1[c]cc2cccc(C(C)(C)C)c2c1 + [H], 113.4
hydroxy: CC(C)(C)c1cccc2ccc(O)cc12, CC(C)(C)c1cccc2c[c]c(O)cc12 + [H], 113.6
methoxy: COc1ccc2cccc(C(C)(C)C)c2c1, COc1[c]cc2cccc(C(C)(C)C)c2c1 + [H], 113.9
formyl: CC(C)(C)c1cccc2ccc(C=O)cc12, CC(C)(C)c1cccc2c[c]c(C=O)cc12 + [H], 114.1
ethynyl: C#Cc1ccc2cccc(C(C)(C)C)c2c1, C#Cc1[c]cc2cccc(C(C)(C)C)c2c1 + [H], 114.2
bromo: CC(C)(C)c1cccc2ccc(Br)cc12, CC(C)(C)c1cccc2c[c]c(Br)cc12 + [H], 114.3
trifluoromethyl: CC(C)(C)c1cccc2ccc(C(F)(F)F)cc12, CC(C)(C)c1cccc2c[c]c(C(F)(F)F)cc12 + [H], 114.4
methylsulfonyl: CC(C)(C)c1cccc2ccc(S(C)(=O)=O)cc12, CC(C)(C)c1cccc2c[c]c(S(C)(=O)=O)cc12 + [H], 114.5
acetoxy: CC(=O)Oc1ccc2cccc(C(C)(C)C)c2c1, CC(=O)Oc1[c]cc2cccc(C(C)(C)C)c2c1 + [H], 114.5
fluoro: CC(C)(C)c1cccc2ccc(F)cc12, CC(C)(C)c1cccc2c[c]c(F)cc12 + [H], 115.3
nitro: CC(C)(C)c1cccc2ccc([N+](=O)[O-])cc12, CC(C)(C)c1cccc2c[c]c([N+](=O)[O-])cc12 + [H], 115.8

tert-butyl: CC(CC(C)(C)C)CC(C)(C)C, C[CH]CC(C)(C)C + [CH2]C(C)(C)C, 82.6
bromo: CC(CBr)CC(C)(C)C, C[CH]CBr + [CH2]C(C)(C)C, 83.0
methylsulfonyl: CC(CC(C)(C)C)CS(C)(=O)=O, C[CH]CS(C)(=O)=O + [CH2]C(C)(C)C, 84.0
chloro: CC(CCl)CC(C)(C)C, C[CH]CCl + [CH2]C(C)(C)C, 84.8
methylthio: CSCC(C)CC(C)(C)C, C[CH]CSC + [CH2]C(C)(C)C, 85.0
H: CC(C)CC(C)(C)C, C[CH]C + [CH2]C(C)(C)C, 85.1
methyl: CCC(C)CC(C)(C)C, C[CH]CC + [CH2]C(C)(C)C, 85.2
trifluoromethyl: CC(CC(C)(C)C)CC(F)(F)F, C[CH]CC(F)(F)F + [CH2]C(C)(C)C, 85.2
dimethylamino: CC(CN(C)C)CC(C)(C)C, C[CH]CN(C)C + [CH2]C(C)(C)C, 85.9
carboxy: CC(CC(=O)O)CC(C)(C)C, C[CH]CC(=O)O + [CH2]C(C)(C)C, 86.0
carbamoyl: CC(CC(N)=O)CC(C)(C)C, C[CH]CC(N)=O + [CH2]C(C)(C)C, 86.1
hydroxy: CC(CO)CC(C)(C)C, C[CH]CO + [CH2]C(C)(C)C, 86.1
phenyl: CC(Cc1ccccc1)CC(C)(C)C, C[CH]Cc1ccccc1 + [CH2]C(C)(C)C, 86.3
vinyl: C=CCC(C)CC(C)(C)C, C=CC[CH]C + [CH2]C(C)(C)C, 86.3
methoxycarbonyl: COC(=O)CC(C)CC(C)(C)C, C[CH]CC(=O)OC + [CH2]C(C)(C)C, 86.4
fluoro: CC(CF)CC(C)(C)C, C[CH]CF + [CH2]C(C)(C)C, 86.6
nitro: CC(C[N+](=O)[O-])CC(C)(C)C, C[CH]C[N+](=O)[O-] + [CH2]C(C)(C)C, 86.7
acetoxy: CC(=O)OCC(C)CC(C)(C)C, C[CH]COC(C)=O + [CH2]C(C)(C)C, 87.3
acetamido: CC(=O)NCC(C)CC(C)(C)C, C[CH]CNC(C)=O + [CH2]C(C)(C)C, 87.4
cyano: CC(CC#N)CC(C)(C)C, C[CH]CC#N + [CH2]C(C)(C)C, 87.6